Bonds broken and formed, computed (gas phase, 298.15 K, bond dissociation enthalpies in kJ/mol, ±2 kJ/mol)

C#CC(C)(C)CC1CC1 + F -> C#CF + CC(C)CC1CC1: ΔH 135.1 kJ/mol
  broken: C-C in C#CC(C)(C)CC1CC1 513.0, F-H in F 570.3
  formed: C-F in C#CF 542.4, C-H in CC(C)CC1CC1 405.8

CC(=O)OC(C)(C)CC(F)(F)F + [H][H] -> CC(C)(O)CC(F)(F)F + CC=O: ΔH 26.5 kJ/mol
  broken: O-C in CC(=O)OC(C)(C)CC(F)(F)F 415.3, H-H in [H][H] 435.4
  formed: O-H in CC(C)(O)CC(F)(F)F 451.3, C-H in CC=O 372.9